Bond strengths of COC(C)(O)C(F)(F)F, calculated (gas phase, 298.15 K, ±2 kJ/mol)

bond,radicals formed,bond dissociation enthalpy (kJ/mol)
C-O,[CH3] + CC([O])(O)C(F)(F)F,359.7
C-O,C[O] + C[C](O)C(F)(F)F,365.3
C-C,CO[C](O)C(F)(F)F + [CH3],375.9
C-C,CO[C](C)O + F[C](F)F,393.5
C-H,[CH2]OC(C)(O)C(F)(F)F + [H],407.5
C-O,CO[C](C)C(F)(F)F + [OH],413.9
C-H,[CH2]C(O)(OC)C(F)(F)F + [H],434.6
O-H,COC(C)([O])C(F)(F)F + [H],459.5
C-F,COC(C)(O)[C](F)F + [F],533.5